Bond strengths, computed (gas phase, 298.15 K, some bonds left out, ±2 kJ/mol)

CC(=O)CN(C)C(=O)CCN

bond  radicals formed                 bond dissociation enthalpy (kJ/mol)
C-C   [CH3] + CN(C[C]=O)C(=O)CCN      357
C-C   C[C]=O + [CH2]N(C)C(=O)CCN      318
C-N   [CH2]C(C)=O + C[N]C(=O)CCN      356
C-N   CC(=O)C[N]C(=O)CCN + [CH3]      375
C-N   C[N]CC(C)=O + NCC[C]=O          388
C-C   CC(=O)CN(C)[C]=O + [CH2]CN      373
C-C   [CH2]C(=O)N(C)CC(C)=O + [CH2]N  341
C-N   [CH2]CC(=O)N(C)CC(C)=O + [NH2]  367
C-H   [CH2]C(=O)CN(C)C(=O)CCN + [H]   407
C-H   CC(=O)[CH]N(C)C(=O)CCN + [H]    375
C-H   [CH2]N(CC(C)=O)C(=O)CCN + [H]   394
C-H   CC(=O)CN(C)C(=O)[CH]CN + [H]    402
C-H   CC(=O)CN(C)C(=O)C[CH]N + [H]    388
N-H   CC(=O)CN(C)C(=O)CC[NH] + [H]    422

CCCCCCCSC

bond  radicals formed       bond dissociation enthalpy (kJ/mol)
C-C   [CH3] + [CH2]CCCCCSC  372
C-C   [CH2]C + [CH2]CCCCSC  368
C-C   [CH2]CC + [CH2]CCCSC  369
C-C   [CH2]CCC + [CH2]CCSC  369
C-C   [CH2]CCCC + [CH2]CSC  365
C-C   [CH2]CCCCC + [CH2]SC  338
C-S   [CH2]CCCCCC + C[S]    302
C-S   CCCCCCC[S] + [CH3]    303
C-H   [CH2]CCCCCCSC + [H]   422
C-H   C[CH]CCCCCSC + [H]    410
C-H   CC[CH]CCCCSC + [H]    412
C-H   CCC[CH]CCCSC + [H]    411
C-H   CCCC[CH]CCSC + [H]    412
C-H   CCCCC[CH]CSC + [H]    406
C-H   CCCCCC[CH]SC + [H]    387
C-H   [CH2]SCCCCCCC + [H]   387

NCCC(Cc1ccccc1)N=O

bond  radicals formed                bond dissociation enthalpy (kJ/mol)
C-N   [NH2] + [CH2]CC(Cc1ccccc1)N=O  359
C-C   [CH2]CN + O=N[CH]Cc1ccccc1     252
C-C   NCC[CH]N=O + [CH2]c1ccccc1     202
C-C   [CH2]C(CCN)N=O + [c]1ccccc1    425
C-N   NCC[CH]Cc1ccccc1 + [N]=O       169
N-H   [NH]CCC(Cc1ccccc1)N=O + [H]    419
C-H   N[CH]CC(Cc1ccccc1)N=O + [H]    385
C-H   NC[CH]C(Cc1ccccc1)N=O + [H]    412
C-H   NCC[C](Cc1ccccc1)N=O + [H]     281
C-H   NCCC([CH]c1ccccc1)N=O + [H]    366
C-H   NCCC(Cc1[c]cccc1)N=O + [H]     471
C-H   NCCC(Cc1c[c]ccc1)N=O + [H]     471
C-H   NCCC(Cc1cc[c]cc1)N=O + [H]     472